Computed forces (±0.014 nN), one bond to hydrogen stretched or pressed. Atoms in the order of the SMILES, hydrogens last

| molecule | bond | relaxed length (pm) | length (pm) | force on H, away from its neighbour (nN) | energy above the relaxed shape (zJ) |
| --- | --- | --- | --- | --- | --- |
| O=C(CCCl)C(=O)Cc1ccccc1 | C3–H16 | 109.2 | 142.0 | -7.092 | 157 |
| C=C[C@@H](N/C=C\C1CCC1)[S@](C)=O | C12–H28 | 108.8 | 119.7 | -4.313 | 26 |